Geometry (computed, gas phase, Å, at the energy minimum):

ClCOc1cccc(Cl)c1, C7H6Cl2O:

Rotational constants (GHz): 2.685, 0.435, 0.392

16
C7H6Cl2O
H 1.80 1.45 -0.83
O 0.68 1.06 1.39
Cl 0.20 -0.56 3.44
C -0.12 0.95 2.52
C 0.74 0.04 -2.06
H -1.18 0.95 2.28
H -1.21 -0.91 1.13
H 0.15 1.76 3.17
C -0.25 -0.93 -2.13
Cl 1.63 0.45 -3.49
H -1.72 -2.01 -1.01
C -0.95 -1.25 -0.97
C -0.67 -0.62 0.24
H -0.46 -1.43 -3.07
C 1.04 0.69 -0.88
C 0.32 0.36 0.27

Clc1cccc(OCBr)c1, C7H6BrClO:

Rotational constants (GHz): 1.272, 0.437, 0.342

16
C7H6BrClO
C 2.32 -0.34 -0.25
Br -2.59 1.93 1.48
Cl 2.33 2.29 -0.86
H 3.38 -0.30 -0.41
O -1.79 -0.51 0.34
C 0.18 0.82 -0.22
H -0.37 1.74 -0.32
H -0.21 -2.45 0.59
H -3.63 0.20 0.04
C 1.55 0.81 -0.41
H -2.33 1.09 -0.85
C -2.61 0.57 0.07
C 0.30 -1.54 0.31
C 1.67 -1.51 0.11
C -0.44 -0.38 0.14
H 2.24 -2.42 0.24

Clc1cccc(OCc2ccccc2)c1, C13H11ClO:

Rotational constants (GHz): 0.800, 0.359, 0.291

26
C13H11ClO
C 3.47 1.41 -0.19
Cl 1.22 2.08 3.02
H -2.57 -3.49 1.57
C -2.27 -2.66 0.94
C 0.77 1.34 0.48
C 3.08 1.73 1.11
H 4.52 1.43 -0.46
H -3.06 0.57 0.29
H -1.53 0.56 -2.51
C 1.74 1.69 1.42
H -1.38 1.59 -1.09
H -0.27 1.30 0.78
C 1.18 1.02 -0.81
H 0.05 -1.83 -1.39
C -1.19 -2.80 0.08
H -0.65 -3.73 0.02
C -1.06 0.64 -1.53
H -3.78 -1.33 1.69
O 0.33 0.67 -1.82
C -2.95 -1.45 1.01
C -1.47 -0.51 -0.65
C -2.54 -0.38 0.22
H 2.82 0.81 -2.16
C 2.53 1.06 -1.15
H 3.81 2.00 1.86
C -0.79 -1.73 -0.72

FC(F)(F)COc1cccc(Br)c1, C8H6BrF3O:

Rotational constants (GHz): 1.155, 0.224, 0.195

19
C8H6BrF3O
F 1.75 2.33 -2.47
C -1.07 -0.16 0.59
C -0.01 0.95 -1.72
O 0.86 0.32 -0.81
C -1.52 -0.75 1.77
C 0.69 -1.40 2.36
C -0.67 -1.37 2.66
H -1.77 0.31 -0.08
H -0.51 1.82 -1.27
H 1.38 -1.88 3.04
C 0.84 1.45 -2.87
C 0.29 -0.21 0.31
F 0.04 2.05 -3.76
H -1.05 -1.81 3.56
H -0.75 0.26 -2.12
Br -3.37 -0.69 2.13
C 1.18 -0.83 1.20
F 1.46 0.45 -3.49
H 2.23 -0.85 0.95